Conformers of C=C[C@@H](N)S/C=C/CC#N, computed (isolated molecules, atoms numbered as in the SMILES, hydrogens last, ±0.4 kJ/mol)

conformer	shape	energy above the lowest (kJ/mol)
1	C1-C2-C3-N4 -1°; C2-C3-N4-H15 64°; C2-C3-S5-C6 -62°; C3-S5-C6-C7 -136°; C6-C7-C8-C9 -123°	0.0
2	C1-C2-C3-N4 -12°; C2-C3-N4-H15 -58°; C2-C3-S5-C6 -62°; C3-S5-C6-C7 158°; C6-C7-C8-C9 5°	0.7
3	C1-C2-C3-N4 1°; C2-C3-N4-H15 -179°; C2-C3-S5-C6 -62°; C3-S5-C6-C7 -143°; C6-C7-C8-C9 118°	1.8
4	C1-C2-C3-N4 5°; C2-C3-N4-H15 63°; C2-C3-S5-C6 168°; C3-S5-C6-C7 137°; C6-C7-C8-C9 124°	2.5
5	C1-C2-C3-N4 131°; C2-C3-N4-H15 -172°; C2-C3-S5-C6 72°; C3-S5-C6-C7 -178°; C6-C7-C8-C9 1°	4.8